Reaction energies (computed, isolated molecules, 298.15 K, ±3 kJ/mol)

reaction: heat of reaction (kJ/mol) | Gibbs energy of reaction (kJ/mol)
C=CCC(C=C)OC=CF + hydrogen chloride, Cl ⇌ C=CCC(OC=CF)C(C)Cl: -73 | -26
C=CCC(C=C)OC=CF + chlorine, ClCl ⇌ C=CCC(Cl)(C=C)OC=CF + hydrogen chloride, Cl: -134 | -128